**Geometry and vibrations of Cc1ccc(Cl)c(C(=O)CC(F)F)c1[Si](C)(C)CS/C=N\O, C14H18ClF2NO2SSi, computed (gas phase, Å, at the energy minimum)**

Vibrational wavenumbers, cm⁻¹: 16, 21, 30, 37, 52, 53, 60, 93, 107, 116, 119, 133, 152, 156, 171, 177, 200, 205, 224, 229, 241, 251, 281, 294, 304, 321, 338, 354, 364, 366, 382, 430, 455, 481, 512, 524, 553, 590, 614, 623, 641, 663, 678, 690, 702, 719, 762, 769, 784, 797, 806, 830, 835, 841, 868, 874, 898, 902, 938, 971, 1015, 1054, 1062, 1074, 1098, 1108, 1130, 1153, 1171, 1181, 1220, 1238, 1268, 1274, 1288, 1292, 1296, 1344, 1360, 1395, 1407, 1422, 1435, 1446, 1458, 1459, 1462, 1465, 1471, 1476, 1503, 1512, 1600, 1613, 1648, 1752, 3027, 3028, 3052, 3052, 3061, 3103, 3106, 3120, 3124, 3129, 3137, 3137, 3144, 3146, 3183, 3190, 3214, 3843
Zero-point energy: 8.154 eV
Entropy at 298.15 K (vibrations below 60 cm^-1 counted as 60): 711.1 J/(mol K)
Rotational constants (GHz): 0.235, 0.189, 0.140

40
C14H18ClF2NO2SSi
F -3.2500 -2.0010 3.5138
H 2.0300 2.2128 -0.3702
H 3.0761 1.2361 -1.4106
C -2.4787 -0.4472 -2.8910
C 2.5458 1.2574 -0.4619
H 2.2708 2.1196 2.6452
C -2.2226 -1.3663 1.5121
H -1.9538 -0.3597 1.8407
H 2.6650 -1.8184 -1.5925
C 1.0022 -0.0709 1.6400
O -0.2321 4.1117 2.5627
C 1.2707 2.5090 2.5108
C 0.8770 1.2573 -3.0626
Cl -3.7084 -2.1989 -1.2815
H 0.4728 -0.9133 2.0771
H 1.8031 -2.6555 -0.2983
C 2.3885 -1.7695 -0.5375
C -0.2508 0.4353 -2.4949
H -3.3523 -0.5529 -3.5167
C -1.4034 0.3326 -3.2746
H -2.2635 -3.3488 2.4276
H 3.3092 -1.7858 0.0488
H 1.7964 0.6782 -3.1333
S 0.0176 1.4262 1.9707
H -1.4466 0.8589 -4.2187
H -3.2353 -1.3078 1.1172
N 1.1036 3.7456 2.7799
C -1.2807 -1.8122 0.4152
C -2.4025 -1.1244 -1.6875
F -1.0716 -2.1125 3.4229
H 1.9403 0.0095 2.1941
C -2.2059 -2.2967 2.6960
C -1.2835 -1.0155 -0.8624
H -0.2380 5.0392 2.8087
Si 1.4209 -0.2149 -0.1949
O -0.5439 -2.7646 0.5534
H 0.6214 1.5920 -4.0654
H 3.2989 1.2146 0.3297
C -0.1694 -0.2362 -1.2547
H 1.0828 2.1369 -2.4574